Reaction thermochemistry (calculated, gas phase, 298.15 K, ±0.6 kcal/mol):

reaction	type	reaction enthalpy (kcal/mol)	ΔG (kcal/mol)
C=CC1CN(C2CC2)CCO1 + water, O → CC(O)C1CN(C2CC2)CCO1	addition of water to the C=C bond	-13.9	-2.6
C=CC1CN(C2CC2)CCO1 + hydrogen, [H][H] → CCC1CN(C2CC2)CCO1	hydrogenation of the C=C bond	-31.5	-23.0
C=CC1CN(C2CC2)CCO1 + methane, C → ethylene, C=C + CC1CN(C2CC2)CCO1	exchange of groups with methane	3.5	2.6
C=CC1CN(C2CC2)CCO1 + hydrogen chloride, Cl → ClCCC1CN(C2CC2)CCO1	addition of hydrogen chloride to the C=C bond	-16.8	-6.0
C=CC1CN(C2CC2)CCO1 + hydrogen, [H][H] → C=CC1CN(CCC)CCO1	opening of the three-membered ring with hydrogen	-34.4	-26.7
C=CC1CN(C2CC2)CCO1 + hydrogen chloride, Cl → CC(Cl)C1CN(C2CC2)CCO1	addition of hydrogen chloride to the C=C bond	-18.3	-7.5
C=CC1CN(C2CC2)CCO1 + hydrogen bromide, Br → BrCCC1CN(C2CC2)CCO1	addition of hydrogen bromide to the C=C bond	-18.3	-7.9
C=CC1CN(C2CC2)CCO1 + chlorine, ClCl → C=CC1OCCN(C2CC2)C1Cl + hydrogen chloride, Cl	chlorination of a saturated carbon	-33.7	-33.2
C=CC1CN(C=C)CCO1 + water, O → C=CC1CN(C(C)O)CCO1	addition of water to the C=C bond	-11.5	-0.2
C=CC1CN(C=C)CCO1 + hydrogen, [H][H] → C=CC1CN(CC)CCO1	hydrogenation of the C=C bond	-25.6	-17.2
C=CC1CN(C=C)CCO1 + 1,3-butadiene, C=CC=C → C=CN1CCOC(C2CC=CCC2)C1	Diels-Alder reaction with 1,3-butadiene	-40.6	-25.8
C=CC1CN(C=C)CCO1 + chlorine, ClCl → C=CC1CN(C=C)C(Cl)CO1 + hydrogen chloride, Cl	chlorination of a saturated carbon	-30.9	-30.3
C=CC1CN(C=C)CCO1 + bromine, BrBr → C=CC1CN(C(Br)CBr)CCO1	addition of bromine to the C=C bond	-27.3	-16.2
C=CC1CN(C=C)CCO1 + water, O → C=CN1CCOC(CCO)C1	addition of water to the C=C bond	-10.2	0.8
C=CC1CN(C=C)CCO1 + chlorine, ClCl → C=CN1CCOC(Cl)(C=C)C1 + hydrogen chloride, Cl	chlorination of a saturated carbon	-32.6	-31.9
C=CC1CN(C=C)CCO1 + hydrogen bromide, Br → C=CC1CN(CCBr)CCO1	addition of hydrogen bromide to the C=C bond	-11.6	-1.3
C=CC1CN(C=O)CCO1 + methane, C → ethylene, C=C + CC1CN(C=O)CCO1	exchange of groups with methane	3.2	2.3
C=CC1CN(C=O)CCO1 + hydrogen bromide, Br → CC(Br)C1CN(C=O)CCO1	addition of hydrogen bromide to the C=C bond	-20.1	-9.3
C=CC1CN(C=O)CCO1 + bromine, BrBr → O=CN1CCOC(C(Br)CBr)C1	addition of bromine to the C=C bond	-29.2	-17.5
C=CC1CN(C=O)CCO1 + water, O → CC(O)C1CN(C=O)CCO1	addition of water to the C=C bond	-14.5	-3.1
C=CC1CN(C=O)CCO1 + hydrogen chloride, Cl → O=CN1CCOC(CCCl)C1	addition of hydrogen chloride to the C=C bond	-16.7	-5.9
C=CC1CN(C=O)CCO1 + water, O → O=CN1CCOC(CCO)C1	addition of water to the C=C bond	-10.5	0.5
C=CC1CN(C=O)CCO1 + 1,3-butadiene, C=CC=C → O=CN1CCOC(C2CC=CCC2)C1	Diels-Alder reaction with 1,3-butadiene	-40.2	-25.0
C=CC1CN(C=O)CCO1 + hydrogen chloride, Cl → CC(Cl)C1CN(C=O)CCO1	addition of hydrogen chloride to the C=C bond	-18.3	-7.5
C=CC1CN(CC)CCO1 + bromine, BrBr → CCN1CCOC(C(Br)CBr)C1	addition of bromine to the C=C bond	-29.7	-18.1
C=CC1CN(CC)CCO1 + hydrogen bromide, Br → CCN1CCOC(C(C)Br)C1	addition of hydrogen bromide to the C=C bond	-20.1	-9.2
C=CC1CN(CC)CCO1 + hydrogen chloride, Cl → CCN1CCOC(C(C)Cl)C1	addition of hydrogen chloride to the C=C bond	-18.3	-7.5
C=CC1CN(CC)CCO1 + hydrogen chloride, Cl → CCN1CCOC(CCCl)C1	addition of hydrogen chloride to the C=C bond	-16.8	-6.0
C=CC1CN(CC)CCO1 + hydrogen, [H][H] → CCC1CN(CC)CCO1	hydrogenation of the C=C bond	-31.5	-23.0
C=CC1CN(CC)CCO1 + 1,3-butadiene, C=CC=C → CCN1CCOC(C2CC=CCC2)C1	Diels-Alder reaction with 1,3-butadiene	-36.6	-21.8
C=CC1CN(CC)CCO1 + chlorine, ClCl → C=CC1(Cl)CN(CC)CCO1 + hydrogen chloride, Cl	chlorination of a saturated carbon	-33.0	-32.2
C=CC1CN(CC)CCO1 + hydrogen bromide, Br → CCN1CCOC(CCBr)C1	addition of hydrogen bromide to the C=C bond	-17.2	-6.8